Bond dissociation enthalpy by substituent, calculated (gas phase, 298.15 K, ±0.017 eV)

substituent: molecule; product; bond dissociation enthalpy (eV)
bromo: CC(N)CBr; [CH3] + N[CH]CBr; 3.383
methylsulfonyl: CC(N)CS(C)(=O)=O; [CH3] + CS(=O)(=O)C[CH]N; 3.463
nitro: CC(N)C[N+](=O)[O-]; [CH3] + N[CH]C[N+](=O)[O-]; 3.474
mercapto: CC(N)CS; [CH3] + N[CH]CS; 3.567
trifluoromethyl: CC(N)CC(F)(F)F; [CH3] + N[CH]CC(F)(F)F; 3.582
acetamido: CC(=O)NCC(C)N; CC(=O)NC[CH]N + [CH3]; 3.584
H: CC(C)N; [CH3] + C[CH]N; 3.606
ethynyl: C#CCC(C)N; C#CC[CH]N + [CH3]; 3.645